**Proton affinities of N#Cc1ccc2c(Br)c[nH]c2c1 (calculated, gas phase, 298.15 K, from a machine-learned potential, ±0.5 kcal/mol)**

ion formed: atom; proton affinity (kcal/mol)
- [NH+]#Cc1ccc2c(Br)c[nH]c2c1: N; 199.8